Relaxed molecules, computed positions (Å). Atoms in the order of the SMILES, hydrogens last

**COC(=O)COC(=O)/C=C/c1ccc(C#N)cc1**

atom x y z
C1 -4.416 1.472 4.102
O2 -4.007 2.140 2.901
C3 -2.794 1.790 2.461
O4 -2.069 0.998 2.995
C5 -2.468 2.564 1.201
O6 -1.221 2.161 0.669
C7 -1.243 0.952 0.064
O8 -2.249 0.305 -0.086
C9 0.109 0.573 -0.381
C10 0.296 -0.594 -1.008
C11 1.567 -1.116 -1.508
C12 1.558 -2.296 -2.257
C13 2.732 -2.829 -2.767
C14 3.943 -2.182 -2.524
C15 5.163 -2.723 -3.050
N16 6.150 -3.155 -3.474
C17 3.971 -1.006 -1.769
C18 2.793 -0.481 -1.268
H19 -4.474 0.401 3.930
H20 -3.707 1.671 4.901
H21 -5.391 1.878 4.342
H22 -3.272 2.425 0.480
H23 -2.373 3.619 1.443
H24 0.905 1.274 -0.174
H25 -0.579 -1.214 -1.168
H26 0.617 -2.795 -2.443
H27 2.716 -3.740 -3.349
H28 4.914 -0.516 -1.580
H29 2.829 0.423 -0.679

Angles: C1–O2–C3 114°, O2–C3–O4 125°, O2–C3–C5 110°, O4–C3–C5 125°, C3–C5–O6 111°, C5–O6–C7 114°, O6–C7–O8 123°, O6–C7–C9 111°, O8–C7–C9 126°, C7–C9–C10 120°, C9–C10–C11 126°, C10–C11–C12 119°, C10–C11–C18 123°, C12–C11–C18 119°, C11–C12–C13 121°, C12–C13–C14 120°, C13–C14–C15 120°, C13–C14–C17 120°, C15–C14–C17 120°, C14–C15–N16 180°, C14–C17–C18 120°, C11–C18–C17 121°

**O=C(O)CCOCOCBr**

atom x y z
O1 -2.187 -2.399 0.777
C2 -1.916 -1.275 0.453
O3 -1.888 -0.881 -0.842
C4 -1.620 -0.147 1.403
C5 -0.511 0.766 0.935
O6 0.658 -0.030 0.800
C7 1.766 0.695 0.377
O8 1.629 1.183 -0.943
C9 1.488 0.196 -1.894
Br10 3.173 -0.776 -2.227
H11 -2.128 -1.661 -1.359
H12 -1.380 -0.591 2.365
H13 -2.538 0.433 1.515
H14 -0.764 1.230 -0.018
H15 -0.337 1.554 1.672
H16 1.920 1.588 0.984
H17 2.618 0.021 0.439
H18 0.776 -0.571 -1.605
H19 1.239 0.666 -2.835

Angles: O1–C2–O3 122°, O1–C2–C4 125°, O3–C2–C4 112°, C2–C4–C5 114°, C4–C5–O6 107°, C5–O6–C7 113°, O6–C7–O8 113°, C7–O8–C9 114°, O8–C9–Br10 112°

**C=C[C@H](O)C=O**

atom x y z
C1 1.853 0.463 -0.117
C2 0.601 0.647 -0.524
C3 -0.602 0.268 0.297
O4 -0.267 -0.198 1.569
C5 -1.403 -0.777 -0.450
O6 -1.685 -1.837 0.054
H7 2.684 0.755 -0.740
H8 2.059 0.030 0.850
H9 0.392 1.095 -1.488
H10 -1.254 1.151 0.377
H11 -0.667 -1.074 1.647
H12 -1.712 -0.524 -1.475

Angles: C1–C2–C3 123°, C2–C3–O4 113°, C2–C3–C5 109°, O4–C3–C5 110°, C3–C5–O6 122°

**F[C@H]1CC[C@@H]1Br**

atom x y z
F1 1.650 -0.733 -1.346
C2 0.431 -0.603 -0.732
C3 0.393 -0.730 0.795
C4 -0.654 0.412 0.795
C5 -0.104 0.814 -0.581
Br6 -1.327 1.484 -1.914
H7 -0.280 -1.260 -1.231
H8 1.341 -0.406 1.219
H9 0.106 -1.691 1.210
H10 -1.668 0.031 0.717
H11 -0.598 1.159 1.579
H12 0.713 1.527 -0.511

Angles: F1–C2–C3 117°, F1–C2–C5 116°, C3–C2–C5 88°, C2–C3–C4 87°, C3–C4–C5 87°, C2–C5–C4 88°, C2–C5–Br6 119°, C4–C5–Br6 119°

**CSC(=N)CN**

atom x y z
C1 -1.398 -1.150 -2.020
S2 -0.938 -1.433 -0.307
C3 0.051 -0.011 -0.024
N4 0.208 0.883 -0.912
C5 0.683 -0.001 1.358
N6 1.210 1.318 1.668
H7 -0.510 -1.116 -2.644
H8 -1.934 -0.210 -2.108
H9 -2.035 -1.982 -2.308
H10 0.823 1.601 -0.524
H11 1.508 -0.714 1.346
H12 -0.051 -0.376 2.078
H13 0.476 1.928 1.998
H14 1.907 1.263 2.395

Angles: C1–S2–C3 100°, S2–C3–N4 122°, S2–C3–C5 113°, N4–C3–C5 125°, C3–C5–N6 111°

**O=C(O)CC(=O)c1ccco1**

atom x y z
O1 -0.154 3.707 1.539
C2 -0.737 2.706 1.226
O3 -2.048 2.562 1.398
C4 0.031 1.543 0.604
C5 -0.717 0.284 0.241
O6 -1.921 0.143 0.406
C7 0.059 -0.805 -0.335
C8 -0.311 -2.052 -0.750
C9 0.874 -2.678 -1.221
C10 1.871 -1.768 -1.058
O11 1.399 -0.622 -0.521
H12 -2.308 1.674 1.082
H13 0.529 1.924 -0.289
H14 0.842 1.286 1.286
H15 -1.310 -2.448 -0.713
H16 0.978 -3.670 -1.625
H17 2.925 -1.787 -1.269

Angles: O1–C2–O3 122°, O1–C2–C4 120°, O3–C2–C4 118°, C2–C4–C5 119°, C4–C5–O6 123°, C4–C5–C7 117°, O6–C5–C7 119°, C5–C7–C8 131°, C5–C7–O11 118°, C8–C7–O11 110°, C7–C8–C9 106°, C8–C9–C10 106°, C9–C10–O11 111°, C7–O11–C10 106°

**COC(=O)[C@@H]1[C@H]2C=CC=C[C@H]21**

atom x y z
C1 -3.134 -2.093 -0.900
O2 -2.007 -1.621 -0.154
C3 -1.333 -0.622 -0.747
O4 -1.641 -0.149 -1.815
C5 -0.182 -0.192 0.067
C6 0.161 1.281 0.000
C7 0.724 1.924 1.192
C8 1.894 1.522 1.725
C9 2.729 0.543 1.053
C10 2.365 0.006 -0.126
C11 1.042 0.254 -0.707
H12 -2.815 -2.468 -1.869
H13 -3.852 -1.291 -1.049
H14 -3.565 -2.888 -0.303
H15 -0.021 -0.702 1.003
H16 -0.508 1.857 -0.622
H17 0.180 2.751 1.627
H18 2.272 1.999 2.617
H19 3.703 0.322 1.468
H20 3.056 -0.610 -0.685
H21 0.932 0.177 -1.779

Angles: C1–O2–C3 114°, O2–C3–O4 124°, O2–C3–C5 111°, O4–C3–C5 125°, C3–C5–C6 116°, C3–C5–C11 116°, C6–C5–C11 61°, C5–C6–C7 119°, C5–C6–C11 60°, C7–C6–C11 117°, C6–C7–C8 122°, C7–C8–C9 121°, C8–C9–C10 121°, C9–C10–C11 122°, C5–C11–C6 60°, C5–C11–C10 118°, C6–C11–C10 117°

**COC/C=C/C=C\c1ccc(C(F)(F)F)cc1**

atom x y z
C1 -0.670 -4.261 -1.432
O2 -0.116 -2.966 -1.469
C3 0.749 -2.809 -2.564
C4 1.345 -1.442 -2.566
C5 1.131 -0.522 -1.616
C6 1.755 0.787 -1.654
C7 1.553 1.805 -0.797
C8 0.600 1.852 0.322
C9 0.976 2.501 1.505
C10 0.112 2.574 2.585
C11 -1.157 2.008 2.493
C12 -2.091 2.129 3.657
F13 -3.147 1.318 3.548
F14 -2.567 3.378 3.785
F15 -1.481 1.835 4.814
C16 -1.559 1.385 1.319
C17 -0.685 1.311 0.241
H18 -1.336 -4.302 -0.575
H19 -1.238 -4.475 -2.342
H20 0.110 -5.020 -1.318
H21 1.551 -3.561 -2.525
H22 0.207 -2.977 -3.505
H23 1.988 -1.212 -3.409
H24 0.494 -0.779 -0.782
H25 2.490 0.938 -2.437
H26 2.171 2.688 -0.913
H27 1.961 2.941 1.576
H28 0.420 3.066 3.497
H29 -2.550 0.963 1.243
H30 -1.015 0.850 -0.679

Angles: C1–O2–C3 111°, O2–C3–C4 110°, C3–C4–C5 124°, C4–C5–C6 122°, C5–C6–C7 127°, C6–C7–C8 127°, C7–C8–C9 119°, C7–C8–C17 123°, C9–C8–C17 118°, C8–C9–C10 121°, C9–C10–C11 120°, C10–C11–C12 119°, C10–C11–C16 120°, C12–C11–C16 121°, C11–C12–F13 112°, C11–C12–F14 112°, C11–C12–F15 112°, F13–C12–F14 107°, F13–C12–F15 107°, F14–C12–F15 106°, C11–C16–C17 120°, C8–C17–C16 121°